**Bonds broken and formed (computed, gas phase, 298.15 K, bond dissociation enthalpies in kJ/mol, ±2 kJ/mol)**

Nc1cc(C=O)n[nH]1 + C -> Cc1cc(C=O)n[nH]1 + N; broken C-N in Nc1cc(C=O)n[nH]1 459, C-H in C 438; formed C-C in Cc1cc(C=O)n[nH]1 468, N-H in N 449; ΔH 897 - 917 = -20 kJ/mol

COc1nc(CN)c[nH]1 + Cl -> NCCl + COc1ncc[nH]1; broken C-C in COc1nc(CN)c[nH]1 429, Cl-H in Cl 431; formed C-Cl in NCCl 343, C-H in COc1ncc[nH]1 493; ΔH 860 - 836 = 24 kJ/mol